**Vibrations, computed (gas phase, harmonic)**

O=[N+]([O-])c1ccc(C/N=C\C(F)F)cc1, C9H8F2N2O2:

Frequencies (harmonic, cm-1): 16, 23, 54, 57, 72, 134, 156, 231, 274, 290, 340, 390, 418, 445, 473, 500, 534, 595, 615, 640, 688, 713, 754, 832, 853, 863, 877, 881, 977, 990, 1003, 1014, 1036, 1059, 1122, 1134, 1141, 1155, 1196, 1233, 1253, 1319, 1342, 1354, 1385, 1388, 1394, 1423, 1454, 1475, 1536, 1586, 1652, 1657, 1727, 3024, 3066, 3090, 3140, 3183, 3213, 3235, 3236
Zero-point energy: 436.1 kJ/mol
Entropy at 298.15 K (vibrations below 60 cm^-1 counted as 60): 489.1 J/(mol K)
Rotational constants (GHz): 2.201, 0.195, 0.187

CP(C)[C@H]1C[C@H]2CCC[C@@H]2CC[C@H]1Br, C12H22BrP:

Frequencies (harmonic, cm-1): 57, 62, 75, 91, 113, 137, 161, 181, 204, 219, 232, 253, 258, 285, 317, 346, 367, 382, 460, 484, 555, 565, 621, 681, 699, 720, 732, 757, 826, 837, 852, 866, 882, 906, 920, 924, 947, 954, 969, 1002, 1014, 1033, 1063, 1081, 1106, 1116, 1127, 1151, 1163, 1182, 1214, 1220, 1245, 1262, 1274, 1279, 1302, 1314, 1322, 1328, 1330, 1334, 1346, 1349, 1357, 1367, 1387, 1395, 1402, 1407, 1466, 1468, 1480, 1482, 1483, 1489, 1495, 1496, 1498, 1517, 2972, 2987, 3016, 3018, 3022, 3026, 3027, 3033, 3040, 3041, 3053, 3066, 3067, 3080, 3087, 3090, 3096, 3106, 3112, 3116, 3123, 3139
Zero-point energy: 840.7 kJ/mol
Entropy at 298.15 K (vibrations below 60 cm^-1 counted as 60): 526.8 J/(mol K)
Rotational constants (GHz): 0.584, 0.368, 0.271

CP(C)[C@H]1C[C@H]2CCC[C@@H]2CC[C@@H]1Br, C12H22BrP:

Frequencies (harmonic, cm-1): 10, 58, 62, 87, 114, 130, 188, 195, 208, 214, 233, 250, 267, 278, 300, 323, 346, 379, 429, 494, 556, 581, 624, 648, 693, 726, 767, 772, 793, 827, 840, 872, 888, 906, 911, 921, 950, 965, 966, 1003, 1011, 1030, 1084, 1089, 1097, 1119, 1136, 1146, 1167, 1175, 1187, 1219, 1249, 1256, 1263, 1279, 1298, 1311, 1318, 1327, 1333, 1334, 1337, 1349, 1364, 1371, 1383, 1404, 1416, 1418, 1462, 1469, 1474, 1477, 1484, 1490, 1494, 1496, 1500, 1521, 2972, 2990, 3014, 3020, 3022, 3028, 3028, 3031, 3034, 3038, 3064, 3065, 3067, 3072, 3081, 3085, 3093, 3110, 3113, 3115, 3130, 3132
Zero-point energy: 839.9 kJ/mol
Entropy at 298.15 K (vibrations below 60 cm^-1 counted as 60): 530.1 J/(mol K)
Rotational constants (GHz): 0.565, 0.345, 0.242

CP(C)[C@H]1C[C@@H]2CCC[C@H]2CC[C@H]1Br, C12H22BrP:

Frequencies (harmonic, cm-1): 37, 52, 62, 77, 119, 148, 166, 192, 203, 221, 235, 253, 260, 280, 309, 344, 357, 377, 467, 500, 519, 576, 633, 678, 691, 723, 756, 767, 826, 842, 860, 869, 878, 893, 918, 922, 948, 962, 965, 980, 1008, 1033, 1062, 1084, 1095, 1121, 1133, 1151, 1164, 1182, 1198, 1224, 1249, 1255, 1277, 1283, 1304, 1313, 1322, 1324, 1330, 1335, 1347, 1355, 1359, 1368, 1390, 1400, 1406, 1412, 1465, 1470, 1476, 1477, 1484, 1489, 1493, 1495, 1496, 1516, 2980, 2999, 3008, 3015, 3018, 3020, 3021, 3022, 3034, 3045, 3052, 3064, 3066, 3074, 3088, 3090, 3093, 3108, 3108, 3109, 3126, 3134
Zero-point energy: 840.3 kJ/mol
Entropy at 298.15 K (vibrations below 60 cm^-1 counted as 60): 528.9 J/(mol K)
Rotational constants (GHz): 0.571, 0.353, 0.276

C#Cc1nc(CO)c[nH]1, C6H6N2O:

Frequencies (harmonic, cm-1): 50, 112, 138, 191, 296, 382, 419, 449, 532, 553, 572, 622, 664, 689, 717, 756, 791, 983, 1010, 1025, 1075, 1114, 1201, 1252, 1312, 1358, 1384, 1435, 1455, 1514, 1538, 1612, 2182, 3019, 3108, 3281, 3462, 3671, 3808
Zero-point energy: 297.4 kJ/mol
Entropy at 298.15 K (vibrations below 60 cm^-1 counted as 60): 377.6 J/(mol K)
Rotational constants (GHz): 4.079, 0.994, 0.825

CN/C(=N/c1cnc2ncoc2n1)c1ccccc1, C13H11N5O:

Frequencies (harmonic, cm-1): 35, 37, 49, 76, 108, 127, 149, 168, 224, 244, 251, 314, 351, 384, 402, 410, 463, 474, 499, 534, 594, 618, 624, 637, 673, 702, 711, 717, 753, 788, 814, 818, 863, 876, 881, 923, 930, 940, 993, 1010, 1016, 1025, 1036, 1055, 1096, 1101, 1154, 1158, 1175, 1187, 1194, 1199, 1227, 1307, 1318, 1328, 1344, 1353, 1377, 1385, 1460, 1480, 1485, 1502, 1516, 1530, 1543, 1570, 1600, 1626, 1639, 1650, 1667, 3045, 3118, 3154, 3181, 3185, 3193, 3196, 3201, 3210, 3280, 3656
Zero-point energy: 603.4 kJ/mol
Entropy at 298.15 K (vibrations below 60 cm^-1 counted as 60): 519.2 J/(mol K)
Rotational constants (GHz): 0.572, 0.299, 0.226